# Conformers of O=C(Nc1ncncn1)[C@H]1C[C@@H]2CCC[C@@H]2C1, computed (gas phase, atoms numbered as in the SMILES, hydrogens last, ±0.004 eV)

conformer,shape,relative energy (eV)
1,O1-C2-N3-C4 -179°; C2-N3-C4-N5 -2°; O1-C2-C10-C11 -96°,0.000
2,O1-C2-N3-C4 -177°; C2-N3-C4-N5 2°; O1-C2-C10-C11 -99°,0.001
3,O1-C2-N3-C4 177°; C2-N3-C4-N5 -2°; O1-C2-C10-C11 -16°,0.044
4,O1-C2-N3-C4 -178°; C2-N3-C4-N5 -1°; O1-C2-C10-C11 -98°,0.047